Heats of reaction (computed, gas phase, 298.15 K, ±3 kJ/mol)

reaction	reaction enthalpy (kJ/mol)
C#CC1CCC1NN + C -> C#C + CC1CCC1NN	34.4
C#CC1CCCC(CCO)C(Cl)C1 + C -> C#CC1CCCC(CC)C(Cl)C1 + CO	25.5
C#CC1CCCC(F)C(CCO)CC1 + C -> C#CC1CCCC(F)C(CC)CC1 + CO	27.0
C#CC1CCCC(N)(O)C1OCC -> C#CC1CCC=C(N)C1OCC + O	64.1
C#CC1CCCC(OCC)C1 + ClCl -> C#CC1CC(Cl)CC(OCC)C1 + Cl	-130.2